Enthalpies of homolysis (computed, isolated molecules, 298.15 K, from a machine-learned potential, ±2 kJ/mol)

**Oc1cccc(OCC2CC2)c1**

bond,radicals formed,enthalpy of homolysis (kJ/mol)
C-O,[O]c1cccc(O)c1 + [CH2]C1CC1,268
O-H,[O]c1cccc(OCC2CC2)c1 + [H] (hydrogen atom),361
C-H,Oc1cccc(O[CH]C2CC2)c1 + [H] (hydrogen atom),396
C-C,[CH2]Oc1cccc(O)c1 + [CH]1CC1,407
C-O,Oc1c[c]ccc1 + [O]CC1CC1,425
C-H,Oc1cccc(OC[C]2CC2)c1 + [H] (hydrogen atom),451
C-H,Oc1cccc(OCC2[CH]C2)c1 + [H] (hydrogen atom),456
C-O,[OH] (hydroxyl radical) + [c]1cccc(OCC2CC2)c1,466
C-H,Oc1c[c]cc(OCC2CC2)c1 + [H] (hydrogen atom),471
C-H,Oc1cc[c]c(OCC2CC2)c1 + [H] (hydrogen atom),475
C-H,Oc1[c]c(OCC2CC2)ccc1 + [H] (hydrogen atom),476
C-H,Oc1[c]ccc(OCC2CC2)c1 + [H] (hydrogen atom),478

**Oc1cccc(OCCl)c1**

bond,radicals formed,enthalpy of homolysis (kJ/mol)
C-O,[O]c1cccc(O)c1 + [CH2]Cl,272
C-Cl,[CH2]Oc1cccc(O)c1 + [Cl] (chlorine atom),345
O-H,[O]c1cccc(OCCl)c1 + [H] (hydrogen atom),366
C-H,Oc1cccc(O[CH]Cl)c1 + [H] (hydrogen atom),409
C-O,Oc1c[c]ccc1 + [O]CCl,418
C-O,[OH] (hydroxyl radical) + ClCOc1c[c]ccc1,467
C-H,Oc1c[c]cc(OCCl)c1 + [H] (hydrogen atom),472
C-H,Oc1[c]c(OCCl)ccc1 + [H] (hydrogen atom),477
C-H,Oc1cc[c]c(OCCl)c1 + [H] (hydrogen atom),477
C-H,Oc1[c]ccc(OCCl)c1 + [H] (hydrogen atom),478

**Oc1cccc(OCc2ccccc2)c1**

bond,radicals formed,enthalpy of homolysis (kJ/mol)
C-O,[O]c1cccc(O)c1 + [CH2]c1ccccc1 (benzyl radical),225
C-H,Oc1cccc(O[CH]c2ccccc2)c1 + [H] (hydrogen atom),355
O-H,[O]c1cccc(OCc2ccccc2)c1 + [H] (hydrogen atom),362
C-C,[CH2]Oc1cccc(O)c1 + [c]1ccccc1 (phenyl radical),420
C-O,Oc1c[c]ccc1 + [O]Cc1ccccc1,427
C-O,[OH] (hydroxyl radical) + [c]1cccc(OCc2ccccc2)c1,466
C-H,Oc1cccc(OCc2[c]cccc2)c1 + [H] (hydrogen atom),471
C-H,Oc1cccc(OCc2c[c]ccc2)c1 + [H] (hydrogen atom),471
C-H,Oc1c[c]cc(OCc2ccccc2)c1 + [H] (hydrogen atom),471
C-H,Oc1cccc(OCc2cc[c]cc2)c1 + [H] (hydrogen atom),472
C-H,Oc1cc[c]c(OCc2ccccc2)c1 + [H] (hydrogen atom),475
C-H,Oc1[c]ccc(OCc2ccccc2)c1 + [H] (hydrogen atom),478
C-H,Oc1[c]c(OCc2ccccc2)ccc1 + [H] (hydrogen atom),478

**SCOc1cccc(Cc2ccccc2)c1**

bond,radicals formed,enthalpy of homolysis (kJ/mol)
C-O,[CH2]S + [O]c1cccc(Cc2ccccc2)c1,254
C-S,[SH] (sulfanyl radical) + [CH2]Oc1cccc(Cc2ccccc2)c1,306
C-H,SCOc1cccc([CH]c2ccccc2)c1 + [H] (hydrogen atom),349
S-H,[S]COc1cccc(Cc2ccccc2)c1 + [H] (hydrogen atom),366
C-C,[CH2]c1cccc(OCS)c1 + [c]1ccccc1 (phenyl radical),384
C-C,SCOc1c[c]ccc1 + [CH2]c1ccccc1 (benzyl radical),385
C-H,S[CH]Oc1cccc(Cc2ccccc2)c1 + [H] (hydrogen atom),392
C-O,[O]CS + [c]1cccc(Cc2ccccc2)c1,425
C-H,SCOc1[c]c(Cc2ccccc2)ccc1 + [H] (hydrogen atom),465
C-H,SCOc1c[c]cc(Cc2ccccc2)c1 + [H] (hydrogen atom),471
C-H,SCOc1cccc(Cc2c[c]ccc2)c1 + [H] (hydrogen atom),471
C-H,SCOc1cccc(Cc2[c]cccc2)c1 + [H] (hydrogen atom),471
C-H,SCOc1cccc(Cc2cc[c]cc2)c1 + [H] (hydrogen atom),473
C-H,SCOc1[c]ccc(Cc2ccccc2)c1 + [H] (hydrogen atom),474
C-H,SCOc1cc[c]c(Cc2ccccc2)c1 + [H] (hydrogen atom),475